Computed geometry (gas phase, Å, at the energy minimum)

O=CCC[C@H](Cl)[N+](=O)[O-], C4H6ClNO3

15
O=CCC[C@H](Cl)[N+](=O)[O-] C4H6ClNO3
H -1.3991 -0.8813 -0.8230
C -0.5568 -0.1923 -0.8062
H -1.0686 0.5379 1.1860
H -0.4602 0.2590 -1.7922
C 0.7193 -0.9340 -0.4347
H 1.5384 -2.2164 1.1789
O -0.4052 -1.8213 1.4857
C 0.6134 -1.7170 0.8462
O 0.9184 1.7750 1.3058
N 0.2645 1.8499 0.2756
Cl -2.3327 1.7979 -0.3359
H 0.9783 -1.6439 -1.2246
C -0.9109 0.9041 0.1801
H 1.5799 -0.2640 -0.3552
O 0.5216 2.5465 -0.6864

Rotational constants (GHz): 1.894, 1.025, 0.829

O=[N+]([O-])[C@H](Cl)CCCc1ccccc1, C10H12ClNO2

26
O=[N+]([O-])[C@H](Cl)CCCc1ccccc1 C10H12ClNO2
C -1.3694 -0.9738 -0.7911
C 2.3741 2.4146 -0.8732
H -0.0970 -0.6841 1.8106
H -1.9585 -1.6095 -1.4511
H 0.2981 -2.2863 -0.7592
H 2.8355 3.2724 -1.3409
N -3.0294 -1.1976 1.0162
C 0.5123 -1.0104 0.9666
O -3.7612 -2.0241 0.5085
H -0.8513 -2.6155 0.5142
H 1.2696 -1.6809 1.3765
C 2.0892 0.0267 -0.7078
C 2.6828 1.1290 -1.3092
H 0.1894 1.6187 1.5901
H 3.3878 0.9866 -2.1161
C 1.4731 2.5864 0.1694
O -2.7563 -1.1113 2.2043
H -0.8648 -0.2268 -1.4044
H 1.2299 3.5797 0.5191
Cl -3.5391 0.6548 -0.8272
C 1.1779 0.1857 0.3387
H -1.8396 0.4843 0.7673
C 0.8813 1.4775 0.7685
H 2.3396 -0.9692 -1.0519
C -2.3268 -0.2188 0.1035
C -0.3474 -1.8080 -0.0215

Rotational constants (GHz): 1.093, 0.345, 0.310

O=[N+]([O-])[C@H](Cl)CCOC(F)(F)F, C4H5ClF3NO3

17
O=[N+]([O-])[C@H](Cl)CCOC(F)(F)F C4H5ClF3NO3
F 0.3621 -1.1403 3.2623
O 0.0148 2.6616 -2.3458
C 0.1024 0.5357 -1.4216
F 2.1390 0.0056 2.8421
H -1.2724 -0.9466 1.3779
C -0.4760 -0.7310 0.6683
F 1.7818 -1.8597 1.8250
C 1.2059 -0.7519 2.3009
H -1.3131 1.1322 0.0433
N -0.4691 1.5429 -2.3917
H -0.0993 -1.6613 0.2466
H 0.9683 1.0146 -0.9823
H -1.8125 -0.2606 -0.9301
C -0.9737 0.1991 -0.4096
Cl 0.6364 -0.8784 -2.3234
O -1.3866 1.1815 -3.1034
O 0.5921 -0.0434 1.3417

Rotational constants (GHz): 1.605, 0.367, 0.346

O=[N+]([O-])[C@H](Cl)CCOc1ccccc1, C9H10ClNO3

24
O=[N+]([O-])[C@H](Cl)CCOc1ccccc1 C9H10ClNO3
C 0.8431 0.1386 0.9391
C 0.6171 1.3399 1.6019
C 2.0044 0.5786 3.4321
H -0.0822 -0.0427 -2.8378
H 2.8505 -1.3834 3.1948
O -1.6068 -2.7184 -3.6130
C -1.7604 -1.0406 -2.0155
H -1.2174 -1.8138 -1.4877
H -1.5536 0.9418 -2.7704
H -1.3298 1.0784 -0.2887
C -0.9476 0.2188 -2.2263
C 2.2257 -0.6196 2.7544
H -0.0019 2.1107 1.1700
C -0.4779 0.8117 -0.9181
C 1.6503 -0.8424 1.5147
H 1.8133 -1.7641 0.9751
C 1.2030 1.5484 2.8510
H 2.4540 0.7501 4.3988
H 1.0248 2.4828 3.3638
Cl -3.2688 -0.7307 -1.1585
N -2.0922 -1.6260 -3.3676
O -2.7758 -0.9569 -4.1191
H 0.1114 1.7114 -1.1104
O 0.3169 -0.1726 -0.2826

Rotational constants (GHz): 1.543, 0.250, 0.239

O=[N+]([O-])[C@H](Cl)CCc1ccc(F)cc1, C9H9ClFNO2

23
O=[N+]([O-])[C@H](Cl)CCc1ccc(F)cc1 C9H9ClFNO2
C 0.8337 0.5158 -1.1289
H 0.6453 2.6770 -1.2833
C -0.4044 -1.4942 -0.2238
H -1.4022 -3.1999 0.6559
O -2.5788 0.7639 -1.5488
C 1.3920 -1.7278 1.8896
H 0.2656 0.2943 -2.0344
F 0.1630 -3.5658 2.6755
H 2.3877 -0.0479 1.0219
C 1.5505 -0.7295 0.9369
C 0.3227 -2.5965 1.7603
C 0.4194 1.8823 -0.5734
Cl -1.5050 3.5076 0.4372
H -1.3898 1.1658 0.4219
H 0.9564 2.0904 0.3521
C 0.6590 -0.5982 -0.1294
N -1.8512 1.7448 -1.5195
H 1.8800 0.5823 -1.4283
H 2.0804 -1.8429 2.7134
H -1.1091 -1.4041 -1.0396
C -1.0558 1.9494 -0.2486
O -1.6778 2.5344 -2.4273
C -0.5816 -2.5012 0.7205

Rotational constants (GHz): 1.166, 0.300, 0.288

O=[N+]([O-])CC[C@H](Cl)c1ccc([N+](=O)[O-])cc1, C9H9ClN2O4

25
O=[N+]([O-])CC[C@H](Cl)c1ccc([N+](=O)[O-])cc1 C9H9ClN2O4
Cl -2.0416 -0.1999 -1.9361
O 3.1959 -3.4529 2.2037
O 1.2778 -4.0869 2.9871
C -1.0753 1.6694 -0.2103
C -0.0823 -2.3258 1.4502
C -1.6701 2.8079 -1.0033
C -0.7148 -1.4007 0.6342
H -1.7938 -1.3358 0.6339
C 0.0295 -0.5739 -0.2075
H -0.2125 2.0207 0.3547
H -2.4777 2.4937 -1.6575
C 1.3017 -2.4072 1.4098
C 2.0687 -1.5998 0.5875
N 1.9774 -3.3915 2.2660
H -1.8271 1.3324 0.5053
O 0.5181 3.2502 -1.7248
H 0.0618 0.8076 -1.8249
N -0.6698 3.4786 -1.9021
C 1.4186 -0.6787 -0.2244
H 3.1421 -1.7023 0.5856
C -0.6295 0.4800 -1.0536
H 1.9971 -0.0385 -0.8766
H -2.0338 3.6025 -0.3560
H -0.6366 -2.9802 2.1038
O -1.1238 4.2309 -2.7448

Rotational constants (GHz): 1.174, 0.194, 0.177